Tautomeric equilibria, calculated (isolated molecules, 298.15 K, ±0.03 eV)

tautomer A,tautomer B,ΔH (A to B) (eV),ΔG (A to B) (eV),B at equilibrium (%)
CC(C)COC(=O)NCC=O,CC(C)COC(O)=NCC=O,0.866,0.889,<1
CC(C)COC(=O)NCC=O,CC(C)COC(O)=NC=CO,0.926,0.953,<1
CC(C)COC(=O)NCC=O,CC(C)COC(=O)NC=CO,0.210,0.242,<1
CC(=O)OC(N)C(=O)NCS(C)(=O)=O,C=C(O)OC(N)C(=O)NCS(C)(=O)=O,1.102,1.134,<1
CC(=O)OC(N)C(=O)NCS(C)(=O)=O,C=C(O)OC(N)=C(O)NCS(C)(=O)=O,2.181,2.215,<1
CC(=O)OC(N)C(=O)NCS(C)(=O)=O,CC(=O)OC(=N)C(O)NCS(C)(=O)=O,0.999,0.994,<1
CC(=O)OC(N)C(=O)NCS(C)(=O)=O,C=C(O)OC(N)C(O)=NCS(C)(=O)=O,1.800,1.835,<1
CS(=O)(=O)C1CN=NN1,CS(=O)(=O)C1CNN=N1,0.073,0.046,14
CC(=O)OC1CC(CO)CCC1C(C)=O,C=C(O)OC1CC(CO)CCC1C(C)=O,1.093,1.132,<1
CC(=O)OC1CC(CO)CCC1C(C)=O,C=C(O)OC1CC(CO)CCC1C(=C)O,1.696,1.727,<1
CC(=O)OC1CC(CO)CCC1C(C)=O,C=C(O)C1CCC(CO)CC1OC(C)=O,0.531,0.574,<1
CC(=O)OC1CC(CO)CCC1C(C)=O,C=C(O)OC1CC(CO)CCC1=C(C)O,1.687,1.695,<1
CSc1ccc(C=O)c(C(N)=O)c1,CSc1ccc(C=O)c(C(=N)O)c1,0.499,0.513,<1
CC(C)(CC=O)[N+](=O)[O-],CC(C)(C=CO)[N+](=O)[O-],0.275,0.307,<1
C#CCOC(=O)CC(C)=O,C#CCOC(O)=CC(=C)O,1.284,1.333,<1
C#CCOC(=O)CC(C)=O,C#CCOC(=O)C=C(C)O,-0.124,-0.077,95
C#CCOC(=O)CC(C)=O,C#CCOC(=O)CC(=C)O,0.423,0.468,<1
CSc1cnc(Cc2ccccc2)nc1,CSC1=CNC(=Cc2ccccc2)N=C1,0.785,0.771,<1
CC(=O)OOCC1CCC1,C=C(O)OOCC1CCC1,1.033,1.076,<1
Cc1cccc(NC(=O)CC(=O)O)c1,Cc1cccc(N=C(O)C=C(O)O)c1,0.904,0.938,<1
Cc1cccc(NC(=O)CC(=O)O)c1,Cc1cccc(NC(O)=CC(=O)O)c1,0.313,0.347,<1
Cc1cccc(NC(=O)CC(=O)O)c1,Cc1cccc(NC(=O)C=C(O)O)c1,0.385,0.423,<1
Cc1cccc(NC(=O)CC(=O)O)c1,Cc1cccc(N=C(O)CC(=O)O)c1,0.504,0.513,<1